A relaxed molecule, calculated positions (Å). Atoms in the order of the SMILES, hydrogens last

atom  x (Å)   y (Å)   z (Å)
C1    -0.312  2.453   -2.071
C2    -0.485  1.281   -2.294
C3    -0.669  -0.149  -2.535
C4    -0.006  -1.005  -1.454
N5    -0.687  -0.825  -0.191
C6    -0.164  -0.136  0.732
C7    1.154   0.588   0.782
C8    2.159   -0.172  1.609
F9    2.467   -1.347  0.996
F10   3.311   0.543   1.695
O11   -0.798  0.023   1.915
C12   -2.056  -0.640  2.035
H13   -0.169  3.489   -1.892
H14   -0.248  -0.409  -3.508
H15   -1.734  -0.377  -2.562
H16   1.063   -0.787  -1.414
H17   -0.113  -2.052  -1.736
H18   0.992   1.556   1.253
H19   1.568   0.750   -0.208
H20   1.820   -0.398  2.618
H21   -1.939  -1.710  1.885
H22   -2.756  -0.258  1.296
H23   -2.400  -0.424  3.041

Bonds of each atom but hydrogen, with their lengths:
C1: C2 1.206, H13 1.061
C2: C1 1.206, C3 1.462
C3: C2 1.462, C4 1.530, H14 1.092, H15 1.089
C4: C3 1.530, N5 1.446, H16 1.092, H17 1.090
N5: C4 1.446, C6 1.265
C6: N5 1.265, C7 1.505, O11 1.352
C7: C6 1.505, C8 1.507, H18 1.089, H19 1.085
C8: C7 1.507, F9 1.361, F10 1.359, H20 1.088
F9: C8 1.361
F10: C8 1.359
O11: C6 1.352, C12 1.427
C12: O11 1.427, H21 1.087, H22 1.087, H23 1.085

Double bond: N5=C6
Triple bond: C1#C2

SMILES: C#CCC/N=C(\CC(F)F)OC